## Bonds broken and formed, computed (gas phase, 298.15 K, bond dissociation enthalpies in kcal/mol, machine-learned potential, ±0.4 kcal/mol)

CC(C)(C)CCCl + hydrogen, [H][H] → methane, C + CC(C)CCCl; broken C-C in CC(C)(C)CCCl 86.4, H-H in hydrogen, [H][H] 104.1; formed C-H in methane, C 104.7, C-H in CC(C)CCCl 96.9; ΔH 190.5 - 201.6 = -11.1 kcal/mol

CC(C)CCC(N)=O + hydrogen fluoride, F → fluoromethane, CF + CCCCC(N)=O; broken C-C in CC(C)CCC(N)=O 88.4, F-H in hydrogen fluoride, F 136.3; formed C-F in fluoromethane, CF 110.3, C-H in CCCCC(N)=O 99.1; ΔH 224.7 - 209.4 = 15.3 kcal/mol

CC(C)CCC=O + hydrogen bromide, Br → CC(CBr)CCC=O + hydrogen, [H][H]; broken C-H in CC(C)CCC=O 101.4, Br-H in hydrogen bromide, Br 87.2; formed C-Br in CC(CBr)CCC=O 72.0, H-H in hydrogen, [H][H] 104.1; ΔH 188.6 - 176.1 = 12.5 kcal/mol

CC(C)CCCO + hydrogen, [H][H] → isobutane, CC(C)C + ethanol, CCO; broken C-C in CC(C)CCCO 88.8, H-H in hydrogen, [H][H] 104.1; formed C-H in isobutane, CC(C)C 101.8, C-H in ethanol, CCO 101.9; ΔH 192.9 - 203.7 = -10.8 kcal/mol

CC(C)CCF + hydrogen, [H][H] → hydrogen fluoride, F + CCC(C)C; broken F-C in CC(C)CCF 112.5, H-H in hydrogen, [H][H] 104.1; formed F-H in hydrogen fluoride, F 136.3, C-H in CCC(C)C 101.2; ΔH 216.6 - 237.5 = -20.9 kcal/mol

CC(C)CCN(C)C + hydrogen, [H][H] → propane, CCC + CCN(C)C; broken C-C in CC(C)CCN(C)C 87.3, H-H in hydrogen, [H][H] 104.1; formed C-H in propane, CCC 98.4, C-H in CCN(C)C 101.1; ΔH 191.4 - 199.5 = -8.1 kcal/mol

CC(C)CC[N+](=O)[O-] + methane, C → CCCC(C)C + O=[NH+][O-]; broken C-N in CC(C)CC[N+](=O)[O-] 62.7, C-H in methane, C 104.7; formed C-C in CCCC(C)C 89.2, N-H in O=[NH+][O-] 70.4; ΔH 167.4 - 159.6 = 7.8 kcal/mol

CCB(O)O + chloromethane, CCl → methane, C + OB(O)CCCl; broken H-C in CCB(O)O 99.4, C-Cl in chloromethane, CCl 83.6; formed H-C in methane, C 104.7, C-Cl in OB(O)CCCl 84.7; ΔH 183.0 - 189.4 = -6.4 kcal/mol

propane, CCC + chlorine, ClCl → CCCCl + hydrogen chloride, Cl; broken C-H in propane, CCC 101.4, Cl-Cl in chlorine, ClCl 57.8; formed C-Cl in CCCCl 85.1, H-Cl in hydrogen chloride, Cl 103.0; ΔH 159.2 - 188.1 = -28.9 kcal/mol

CCC#N + water, O → methanol, CO + acetonitrile, CC#N; broken C-C in CCC#N 83.7, O-H in water, O 118.6; formed C-O in methanol, CO 91.8, C-H in acetonitrile, CC#N 96.3; ΔH 202.3 - 188.1 = 14.2 kcal/mol